# Computed isomers (isolated molecules, 298.15 K)

## C6H11FN5O2P (±1 kJ/mol)

isomer: relative enthalpy (kJ/mol)
- C[P@](C[C@@H](N)F)c1nnnn1C(=O)CO: 0
- C[P@](C[C@H](N)F)c1nnnn1C(=O)CO: 2

## C13H17OP (±3 kJ/mol)

- COc1ccc(/C=C/C=C/P(C)C)cc1: 79
- Cc1ccc(CC(=O)/C=C/P(C)C)cc1: 0
- CP(C)[C@H](C=O)/C=C/Cc1ccccc1: 30

## C5H5N3O2 (±0.8 kJ/mol)

- O/N=C/c1cnncc1O: 0
- O/N=C\c1cnncc1O: 18

## C8H13NO2 (±0.9 kJ/mol)

- C=C(C)[C@H]1NC(=O)[C@H]1CCO: 3
- C=C(C)[C@H]1NC(=O)[C@@H]1CCO: 0

## C6H10ClNO2 (±1.9 kJ/mol)

- O=C(O)C1CCN(Cl)CC1: 98
- CC(=O)CN(C)C(=O)CCl: 64
- CC(=O)N[C@H]1C[C@H](Cl)CO1: 40
- O=NO[C@H]1CCC[C@H](Cl)C1: 271
- CC(=O)C[C@H](Cl)NC(C)=O: 0
- COC(=O)N1CC[C@H](Cl)C1: 27
- NC[C@H](O)/C=C/C(=O)CCl: 144
- CC(=O)ON1CC[C@H](Cl)C1: 187

## C15H22FN5O (±1.3 kJ/mol)

- F[C@]12CCC[C@H]1[C@H]1OCCC[C@H]1N[C@@H]2CNc1ncncn1: 13
- F[C@]12CCC[C@H]1[C@@H]1OCCC[C@@H]1N[C@H]2CNc1ncncn1: 21
- F[C@]12CCC[C@H]1[C@H]1OCCC[C@@H]1N[C@H]2CNc1ncncn1: 16
- F[C@]12CCC[C@H]1[C@@H]1OCCC[C@H]1N[C@H]2CNc1ncncn1: 0

## C12H15N3O7S2 (±1.4 kJ/mol)

- CN[C@H](COc1nc(C#CO)ncc1C(=O)O)S(=O)(=O)[C@H](O)SC: 0
- CN[C@H](COc1nc(C#CO)ncc1C(=O)O)S(=O)(=O)[C@@H](O)SC: 8

## C5H7NO4 (±1.9 kJ/mol)

- NCC(=O)CC(=O)C(=O)O: 83
- NC(=O)CC(=O)[C@H](O)C=O: 79
- CC(=O)O/C=C\C[N+](=O)[O-]: 374
- NC(=O)[C@H]1C(=O)OC[C@H]1O: 0
- CO[C@H]1NC(=O)[C@@H]1C(=O)O: 108
- O=C(O)C[C@H]1N[C@@H]1C(=O)O: 71